Distorted molecules: calculated positions (Å) and forces (kcal/mol/Å, ±0.2); atoms in the order of the SMILES, hydrogens last

COCOC(=O)OC[N+](=O)[O-]:

Energy above the relaxed shape: 40.9 kcal/mol

atom x y z Fx Fy Fz
C1 -2.993 -0.116 1.388 -19.0 27.2 -94.7
O2 -1.786 -0.629 1.778 -9.2 35.5 72.4
C3 -1.184 -1.326 0.916 3.1 -68.1 -131.7
O4 -0.635 -0.504 -0.269 -136.7 -53.5 -12.6
C5 0.465 -0.028 -0.052 7.7 93.2 -128.3
O6 1.185 -0.151 0.800 125.7 -26.1 151.6
O7 0.765 0.867 -1.119 -38.2 -28.1 6.4
C8 1.993 1.378 -1.077 23.3 9.1 -89.0
N9 3.045 0.363 -1.616 82.9 59.2 4.3
O10 2.680 -0.735 -1.857 -9.7 -37.7 -8.9
O11 4.265 0.812 -1.779 -87.9 -25.0 14.1
H12 -3.693 -0.899 1.071 4.2 -0.9 2.6
H13 -2.837 0.589 0.436 -10.0 -30.3 48.4
H14 -3.403 0.421 2.175 -14.6 23.6 31.2
H15 -0.315 -1.760 1.235 43.2 -25.6 34.6
H16 -1.786 -2.114 0.308 11.4 33.0 25.8
H17 2.028 2.137 -1.893 4.1 -4.1 25.2
H18 2.341 1.667 -0.157 19.7 18.3 48.6

CC(C)(C)[C@@H]1C[C@H]1/C=C\OC(F)(F)F:

Energy above the relaxed shape: 10.7 kcal/mol

atom x y z Fx Fy Fz
C1 0.880 -0.860 -2.093 51.5 10.2 13.3
C2 0.251 0.463 -1.814 -40.3 11.3 14.8
C3 0.702 1.494 -2.842 -0.1 23.9 18.9
C4 -1.301 0.249 -1.932 15.1 63.6 66.9
C5 0.516 1.015 -0.400 0.1 6.0 -21.5
C6 1.820 0.846 0.287 29.7 -10.1 -7.5
C7 0.597 0.150 0.815 3.8 -21.1 -15.3
C8 -0.008 0.622 2.037 -22.0 -16.8 31.6
C9 -0.674 -0.185 2.887 -1.5 23.7 10.6
O10 -0.821 -1.542 2.653 21.5 0.7 -27.6
C11 -1.545 -2.251 3.502 -39.8 42.2 10.4
F12 -1.101 -2.139 4.748 5.9 -14.3 5.4
F13 -2.831 -1.757 3.557 15.1 -13.0 -2.3
F14 -1.598 -3.481 3.098 3.8 -15.2 3.6
H15 1.991 -0.764 -2.063 -13.9 -4.1 2.7
H16 0.592 -1.611 -1.393 -5.7 -13.4 10.2
H17 0.677 -1.196 -3.074 -12.3 -8.0 -25.1
H18 0.167 2.461 -2.669 10.5 -16.0 -3.2
H19 0.450 1.159 -3.829 0.5 -3.5 -13.8
H20 1.790 1.689 -2.767 -12.4 -3.7 -2.4
H21 -1.667 -0.461 -1.183 3.4 2.5 -2.9
H22 -1.554 -0.062 -2.869 -16.1 -21.9 -60.0
H23 -1.825 1.257 -1.746 14.9 -33.7 -5.0
H24 0.056 1.981 -0.206 -2.6 -2.3 -5.4
H25 2.197 1.681 0.875 1.1 -5.7 -4.4
H26 2.586 0.198 -0.202 -16.2 17.3 13.5
H27 0.548 -0.926 0.620 0.1 10.7 6.5
H28 0.043 1.679 2.308 0.4 -9.1 -2.8
H29 -1.147 0.154 3.811 5.4 0.1 -9.3

CS(=O)(=O)[C@@H](Cl)CCCC#N:

Energy above the relaxed shape: 19.2 kcal/mol

atom x y z Fx Fy Fz
C1 -2.930 0.767 1.152 -16.8 1.4 -20.7
S2 -1.515 -0.175 1.422 83.4 144.8 194.7
O3 -1.707 -1.524 1.298 -24.3 -111.0 -33.4
O4 -0.990 0.297 2.829 -40.4 -33.3 -109.8
C5 -0.282 0.371 0.287 -0.2 1.7 -23.8
Cl6 -0.097 2.135 0.285 -2.8 -3.7 1.4
C7 1.036 -0.334 0.574 -0.2 -1.4 3.8
C8 2.128 -0.098 -0.464 -1.1 0.3 -1.3
C9 1.906 -0.806 -1.805 -0.2 0.2 -0.1
C10 0.806 -0.242 -2.589 0.7 -0.5 0.1
N11 -0.073 0.215 -3.186 -0.5 0.2 -0.2
H12 -3.687 0.389 1.835 2.4 -1.8 0.1
H13 -3.208 0.555 0.123 -9.6 4.9 -3.2
H14 -2.759 1.826 1.312 4.6 -3.2 0.3
H15 -0.720 0.091 -0.667 6.7 2.1 -8.3
H16 1.385 0.008 1.550 -2.1 -0.5 -0.4
H17 0.824 -1.402 0.660 0.7 -0.3 0.2
H18 3.062 -0.482 -0.053 -0.4 0.1 0.4
H19 2.268 0.970 -0.630 0.0 -0.2 0.1
H20 1.699 -1.866 -1.646 0.2 0.2 -0.1
H21 2.808 -0.739 -2.412 0.0 -0.1 -0.1

O=C[C@@H]1CC(=O)OC1=O:

Energy above the relaxed shape: 104.2 kcal/mol

atom x y z Fx Fy Fz
O1 0.550 2.396 -0.057 153.6 183.7 164.8
C2 0.030 1.649 -0.668 -174.4 -120.8 -195.5
C3 -0.712 0.473 -0.132 196.3 -76.5 -24.3
C4 -0.104 -0.082 1.138 -113.2 13.2 39.0
C5 0.406 -1.460 0.935 105.2 -85.9 143.2
O6 0.855 -2.163 1.934 -60.6 69.1 -125.1
O7 0.682 -1.808 -0.397 -31.6 57.3 37.2
C8 0.209 -0.695 -1.021 -55.1 -0.3 -251.3
O9 0.193 -0.699 -2.432 10.2 6.2 203.3
H10 -0.218 1.865 -1.793 13.5 -17.0 25.8
H11 -1.626 0.365 -0.524 -84.1 -12.7 -15.3
H12 0.467 0.616 1.740 17.2 -4.3 -9.6
H13 -1.042 -0.169 1.749 22.9 -12.0 7.9